Bond dissociation enthalpy by substituent (calculated, isolated molecules, 298.15 K, from a machine-learned potential, ±0.02 eV)

substituent	molecule	product	bond dissociation enthalpy (eV)
formyl	NC(O)(S)CC=O	N[C](S)CC=O + [OH]	3.889
fluoro	NC(O)(S)CF	N[C](S)CF + [OH]	3.900
trifluoromethyl	NC(O)(S)CC(F)(F)F	N[C](S)CC(F)(F)F + [OH]	3.796
methoxycarbonyl	COC(=O)CC(N)(O)S	COC(=O)C[C](N)S + [OH]	4.026
tert-butyl	CC(C)(C)CC(N)(O)S	CC(C)(C)C[C](N)S + [OH]	3.778
acetamido	CC(=O)NCC(N)(O)S	CC(=O)NC[C](N)S + [OH]	3.984
H	CC(N)(O)S	C[C](N)S + [OH]	3.932
acetoxy	CC(=O)OCC(N)(O)S	CC(=O)OC[C](N)S + [OH]	3.835

substituent	molecule	product	bond dissociation enthalpy (eV)
methoxy	COCCCCOC	COC[CH]CCOC + [H]	4.346
benzyl	COCCCCCc1ccccc1	COC[CH]CCCc1ccccc1 + [H]	4.334
phenyl	COCCCCc1ccccc1	COC[CH]CCc1ccccc1 + [H]	4.343
ethynyl	C#CCCCCOC	C#CCC[CH]COC + [H]	4.350
2-oxopropyl	COCCCCCC(C)=O	COC[CH]CCCC(C)=O + [H]	4.324
H	CCCCOC	CC[CH]COC + [H]	4.341
tert-butyl	COCCCCC(C)(C)C	COC[CH]CCC(C)(C)C + [H]	4.340
cyano	COCCCCC#N	COC[CH]CCC#N + [H]	4.343
fluoromethyl	COCCCCCF	COC[CH]CCCF + [H]	4.331
chloro	COCCCCCl	COC[CH]CCCl + [H]	4.343
acetoxy	COCCCCOC(C)=O	COC[CH]CCOC(C)=O + [H]	4.331
chloromethyl	COCCCCCCl	COC[CH]CCCCl + [H]	4.335
aminomethyl	COCCCCCN	COC[CH]CCCN + [H]	4.333
2-hydroxyethyl	COCCCCCCO	COC[CH]CCCCO + [H]	4.229
dimethylamino	COCCCCN(C)C	COC[CH]CCN(C)C + [H]	4.343
4-aminophenyl	COCCCCc1ccc(N)cc1	COC[CH]CCc1ccc(N)cc1 + [H]	4.298
trifluoromethyl	COCCCCC(F)(F)F	COC[CH]CCC(F)(F)F + [H]	4.339
isopropenyl	C=C(C)CCCCOC	C=C(C)CC[CH]COC + [H]	4.336
trimethylsilyl	COCCCC[Si](C)(C)C	COC[CH]CC[Si](C)(C)C + [H]	4.340

substituent	molecule	product	bond dissociation enthalpy (eV)
bromo	O=P(O)(O)OCCCCBr	[CH2]CCOP(=O)(O)O + [CH2]Br	3.918
cyano	N#CCCCCOP(=O)(O)O	[CH2]C#N + [CH2]CCOP(=O)(O)O	3.752
trifluoromethyl	O=P(O)(O)OCCCCC(F)(F)F	[CH2]CCOP(=O)(O)O + [CH2]C(F)(F)F	4.088
carbamoyl	NC(=O)CCCCOP(=O)(O)O	[CH2]C(N)=O + [CH2]CCOP(=O)(O)O	4.128
H	CCCCOP(=O)(O)O	[CH3] + [CH2]CCOP(=O)(O)O	3.894
benzyl	O=P(O)(O)OCCCCCc1ccccc1	[CH2]CCOP(=O)(O)O + [CH2]Cc1ccccc1	4.065
amino	NCCCCOP(=O)(O)O	[CH2]N + [CH2]CCOP(=O)(O)O	3.857
vinyl	C=CCCCCOP(=O)(O)O	[CH2]C=C + [CH2]CCOP(=O)(O)O	3.255